Calculated bond dissociation enthalpy by substituent (gas phase, 298.15 K, ±0.6 kcal/mol)

substituent	molecule	product	bond dissociation enthalpy (kcal/mol)
vinyl	C=CCC(=O)Nc1cccc(C(N)=O)c1	C=C[CH]C(=O)Nc1cccc(C(N)=O)c1 + [H]	82.5
ethynyl	C#CCC(=O)Nc1cccc(C(N)=O)c1	C#C[CH]C(=O)Nc1cccc(C(N)=O)c1 + [H]	86.4
amino	NCC(=O)Nc1cccc(C(N)=O)c1	N[CH]C(=O)Nc1cccc(C(N)=O)c1 + [H]	88.2
methoxy	COCC(=O)Nc1cccc(C(N)=O)c1	CO[CH]C(=O)Nc1cccc(C(N)=O)c1 + [H]	88.7
mercapto	NC(=O)c1cccc(NC(=O)CS)c1	NC(=O)c1cccc(NC(=O)[CH]S)c1 + [H]	88.8
acetyl	CC(=O)CC(=O)Nc1cccc(C(N)=O)c1	CC(=O)[CH]C(=O)Nc1cccc(C(N)=O)c1 + [H]	90.5
methylthio	CSCC(=O)Nc1cccc(C(N)=O)c1	CS[CH]C(=O)Nc1cccc(C(N)=O)c1 + [H]	90.6
cyano	N#CCC(=O)Nc1cccc(C(N)=O)c1	N#C[CH]C(=O)Nc1cccc(C(N)=O)c1 + [H]	91.2
cyclopropyl	NC(=O)c1cccc(NC(=O)CC2CC2)c1	NC(=O)c1cccc(NC(=O)[CH]C2CC2)c1 + [H]	91.2
methyl	CCC(=O)Nc1cccc(C(N)=O)c1	C[CH]C(=O)Nc1cccc(C(N)=O)c1 + [H]	92.8
chloro	NC(=O)c1cccc(NC(=O)CCl)c1	NC(=O)c1cccc(NC(=O)[CH]Cl)c1 + [H]	92.9
ethyl	CCCC(=O)Nc1cccc(C(N)=O)c1	CC[CH]C(=O)Nc1cccc(C(N)=O)c1 + [H]	93.6
isopropyl	CC(C)CC(=O)Nc1cccc(C(N)=O)c1	CC(C)[CH]C(=O)Nc1cccc(C(N)=O)c1 + [H]	94.0
acetoxy	CC(=O)OCC(=O)Nc1cccc(C(N)=O)c1	CC(=O)O[CH]C(=O)Nc1cccc(C(N)=O)c1 + [H]	94.2
tert-butyl	CC(C)(C)CC(=O)Nc1cccc(C(N)=O)c1	CC(C)(C)[CH]C(=O)Nc1cccc(C(N)=O)c1 + [H]	94.6
nitro	NC(=O)c1cccc(NC(=O)C[N+](=O)[O-])c1	NC(=O)c1cccc(NC(=O)[CH][N+](=O)[O-])c1 + [H]	95.4
hydroxymethyl	NC(=O)c1cccc(NC(=O)CCO)c1	NC(=O)c1cccc(NC(=O)[CH]CO)c1 + [H]	95.7
aminomethyl	NCCC(=O)Nc1cccc(C(N)=O)c1	NC[CH]C(=O)Nc1cccc(C(N)=O)c1 + [H]	96.7
methylsulfonyl	CS(=O)(=O)CC(=O)Nc1cccc(C(N)=O)c1	CS(=O)(=O)[CH]C(=O)Nc1cccc(C(N)=O)c1 + [H]	99.2
trifluoromethyl	NC(=O)c1cccc(NC(=O)CC(F)(F)F)c1	NC(=O)c1cccc(NC(=O)[CH]C(F)(F)F)c1 + [H]	99.9